# Conformers (computed, isolated molecules, atoms numbered as in the SMILES, hydrogens last, machine-learned potential, ±0.004 eV)

## C=CCO[C@H]1CCO1

conformer,shape,relative energy (eV)
1,C1-C2-C3-O4 2°; C2-C3-O4-C5 -177°; C3-O4-C5-C6 -171°,0.000
2,C1-C2-C3-O4 -125°; C2-C3-O4-C5 -175°; C3-O4-C5-C6 -172°,0.009
3,C1-C2-C3-O4 126°; C2-C3-O4-C5 172°; C3-O4-C5-C6 -172°,0.013
4,C1-C2-C3-O4 -2°; C2-C3-O4-C5 176°; C3-O4-C5-C6 -57°,0.062

## C=CCOCC[C@]1(S)c2cnnnc2[C@H](N(C)C)[C@H]1NC

conformer,shape,relative energy (eV)
1,C1-C2-C3-O4 -122°; C2-C3-O4-C5 180°; C3-O4-C5-C6 -176°; O4-C5-C6-C7 58°; C5-C6-C7-S8 33°,0.000
2,C1-C2-C3-O4 -1°; C2-C3-O4-C5 172°; C3-O4-C5-C6 -85°; O4-C5-C6-C7 -49°; C5-C6-C7-S8 -162°,0.024
3,C1-C2-C3-O4 8°; C2-C3-O4-C5 81°; C3-O4-C5-C6 171°; O4-C5-C6-C7 69°; C5-C6-C7-S8 43°,0.037
4,C1-C2-C3-O4 121°; C2-C3-O4-C5 -71°; C3-O4-C5-C6 177°; O4-C5-C6-C7 179°; C5-C6-C7-S8 -69°,0.067
5,C1-C2-C3-O4 -119°; C2-C3-O4-C5 73°; C3-O4-C5-C6 180°; O4-C5-C6-C7 61°; C5-C6-C7-S8 36°,0.080

## C=CCOc1c(NC(=O)n2ncnn2)nc(NC)n1C

conformer,shape,relative energy (eV)
1,C1-C2-C3-O4 107°; C2-C3-O4-C5 -65°; C3-O4-C5-C6 -76°; C5-C6-N7-C8 83°; C6-N7-C8-O9 -9°,0.000
2,C1-C2-C3-O4 -115°; C2-C3-O4-C5 169°; C3-O4-C5-C6 -99°; C5-C6-N7-C8 53°; C6-N7-C8-O9 -3°,0.041
3,C1-C2-C3-O4 -119°; C2-C3-O4-C5 75°; C3-O4-C5-C6 -86°; C5-C6-N7-C8 -33°; C6-N7-C8-O9 2°,0.083
4,C1-C2-C3-O4 1°; C2-C3-O4-C5 -170°; C3-O4-C5-C6 -12°; C5-C6-N7-C8 -71°; C6-N7-C8-O9 14°,0.104
5,C1-C2-C3-O4 2°; C2-C3-O4-C5 -164°; C3-O4-C5-C6 -19°; C5-C6-N7-C8 -65°; C6-N7-C8-O9 13°,0.112